Calculated bond dissociation enthalpy by substituent (isolated molecules, 298.15 K, machine-learned potential, ±2 kJ/mol)

substituent,molecule,product,bond dissociation enthalpy (kJ/mol)
bromo,NC(Br)C(=O)NC[N+](=O)[O-],[NH]C(=O)C(N)Br + [CH2][N+](=O)[O-],403
chloro,NC(Cl)C(=O)NC[N+](=O)[O-],[NH]C(=O)C(N)Cl + [CH2][N+](=O)[O-],405
methylthio,CSC(N)C(=O)NC[N+](=O)[O-],CSC(N)C([NH])=O + [CH2][N+](=O)[O-],407
fluoro,NC(F)C(=O)NC[N+](=O)[O-],[NH]C(=O)C(N)F + [CH2][N+](=O)[O-],409
nitro,NC(C(=O)NC[N+](=O)[O-])[N+](=O)[O-],[NH]C(=O)C(N)[N+](=O)[O-] + [CH2][N+](=O)[O-],409
ethynyl,C#CC(N)C(=O)NC[N+](=O)[O-],C#CC(N)C([NH])=O + [CH2][N+](=O)[O-],413
cyano,N#CC(N)C(=O)NC[N+](=O)[O-],N#CC(N)C([NH])=O + [CH2][N+](=O)[O-],414
cyclopropyl,NC(C(=O)NC[N+](=O)[O-])C1CC1,[NH]C(=O)C(N)C1CC1 + [CH2][N+](=O)[O-],414
tert-butyl,CC(C)(C)C(N)C(=O)NC[N+](=O)[O-],CC(C)(C)C(N)C([NH])=O + [CH2][N+](=O)[O-],414
trifluoromethyl,NC(C(=O)NC[N+](=O)[O-])C(F)(F)F,[NH]C(=O)C(N)C(F)(F)F + [CH2][N+](=O)[O-],414
carboxy,NC(C(=O)O)C(=O)NC[N+](=O)[O-],[NH]C(=O)C(N)C(=O)O + [CH2][N+](=O)[O-],414
carbamoyl,NC(=O)C(N)C(=O)NC[N+](=O)[O-],[NH]C(=O)C(N)C(N)=O + [CH2][N+](=O)[O-],414
H,NCC(=O)NC[N+](=O)[O-],[NH]C(=O)CN + [CH2][N+](=O)[O-],415
phenyl,NC(C(=O)NC[N+](=O)[O-])c1ccccc1,[NH]C(=O)C(N)c1ccccc1 + [CH2][N+](=O)[O-],416
mercapto,NC(S)C(=O)NC[N+](=O)[O-],[NH]C(=O)C(N)S + [CH2][N+](=O)[O-],416
acetoxy,CC(=O)OC(N)C(=O)NC[N+](=O)[O-],CC(=O)OC(N)C([NH])=O + [CH2][N+](=O)[O-],416
ethyl,CCC(N)C(=O)NC[N+](=O)[O-],CCC(N)C([NH])=O + [CH2][N+](=O)[O-],417
methyl,CC(N)C(=O)NC[N+](=O)[O-],CC(N)C([NH])=O + [CH2][N+](=O)[O-],417
dimethylamino,CN(C)C(N)C(=O)NC[N+](=O)[O-],CN(C)C(N)C([NH])=O + [CH2][N+](=O)[O-],418
isopropyl,CC(C)C(N)C(=O)NC[N+](=O)[O-],CC(C)C(N)C([NH])=O + [CH2][N+](=O)[O-],418
methoxy,COC(N)C(=O)NC[N+](=O)[O-],COC(N)C([NH])=O + [CH2][N+](=O)[O-],418
methoxycarbonyl,COC(=O)C(N)C(=O)NC[N+](=O)[O-],COC(=O)C(N)C([NH])=O + [CH2][N+](=O)[O-],419
cyclobutyl,NC(C(=O)NC[N+](=O)[O-])C1CCC1,[NH]C(=O)C(N)C1CCC1 + [CH2][N+](=O)[O-],419
vinyl,C=CC(N)C(=O)NC[N+](=O)[O-],C=CC(N)C([NH])=O + [CH2][N+](=O)[O-],419
acetyl,CC(=O)C(N)C(=O)NC[N+](=O)[O-],CC(=O)C(N)C([NH])=O + [CH2][N+](=O)[O-],420
amino,NC(N)C(=O)NC[N+](=O)[O-],[NH]C(=O)C(N)N + [CH2][N+](=O)[O-],420
hydroxymethyl,NC(CO)C(=O)NC[N+](=O)[O-],[NH]C(=O)C(N)CO + [CH2][N+](=O)[O-],421
hydroxy,NC(O)C(=O)NC[N+](=O)[O-],[NH]C(=O)C(N)O + [CH2][N+](=O)[O-],421
benzyl,NC(Cc1ccccc1)C(=O)NC[N+](=O)[O-],[NH]C(=O)C(N)Cc1ccccc1 + [CH2][N+](=O)[O-],421
methylsulfonyl,CS(=O)(=O)C(N)C(=O)NC[N+](=O)[O-],CS(=O)(=O)C(N)C([NH])=O + [CH2][N+](=O)[O-],424
acetamido,CC(=O)NC(N)C(=O)NC[N+](=O)[O-],CC(=O)NC(N)C([NH])=O + [CH2][N+](=O)[O-],424
aminomethyl,NCC(N)C(=O)NC[N+](=O)[O-],[NH]C(=O)C(N)CN + [CH2][N+](=O)[O-],426
formyl,NC(C=O)C(=O)NC[N+](=O)[O-],[NH]C(=O)C(N)C=O + [CH2][N+](=O)[O-],426